**Computed electron affinities of radicals (gas phase, 298.15 K, ±0.4 kcal/mol)**

| radical | anion | electron affinity (kcal/mol) |
| --- | --- | --- |
| [CH2]C(=O)C#CC | [CH2-]C(=O)C#CC | 46.4 |